**Bond dissociation enthalpy by substituent, computed (gas phase, 298.15 K, machine-learned potential, ±0.5 kcal/mol)**

substituent: molecule | product | bond dissociation enthalpy (kcal/mol)
isopropyl: CC(C)c1cncc(C(N)=O)c1 | CC(C)c1[c]ncc(C(N)=O)c1 + [H] | 106.8
H: NC(=O)c1cccnc1 (3-carbamoylpyridine) | NC(=O)c1cc[c]nc1 + [H] | 107.7
acetoxy: CC(=O)Oc1cncc(C(N)=O)c1 | CC(=O)Oc1[c]ncc(C(N)=O)c1 + [H] | 108.2
methylsulfonyl: CS(=O)(=O)c1cncc(C(N)=O)c1 | CS(=O)(=O)c1[c]ncc(C(N)=O)c1 + [H] | 108.6
dimethylamino: CN(C)c1cncc(C(N)=O)c1 | CN(C)c1[c]ncc(C(N)=O)c1 + [H] | 104.7
methyl: Cc1cncc(C(N)=O)c1 | Cc1[c]ncc(C(N)=O)c1 + [H] | 107.2
tert-butyl: CC(C)(C)c1cncc(C(N)=O)c1 | CC(C)(C)c1[c]ncc(C(N)=O)c1 + [H] | 105.8
nitro: NC(=O)c1cncc([N+](=O)[O-])c1 | NC(=O)c1cn[c]c([N+](=O)[O-])c1 + [H] | 109.6
methoxy: COc1cncc(C(N)=O)c1 | COc1[c]ncc(C(N)=O)c1 + [H] | 106.9
ethynyl: C#Cc1cncc(C(N)=O)c1 | C#Cc1[c]ncc(C(N)=O)c1 + [H] | 108.7
vinyl: C=Cc1cncc(C(N)=O)c1 | C=Cc1[c]ncc(C(N)=O)c1 + [H] | 106.8
methylthio: CSc1cncc(C(N)=O)c1 | CSc1[c]ncc(C(N)=O)c1 + [H] | 107.6
carboxy: NC(=O)c1cncc(C(=O)O)c1 | NC(=O)c1cn[c]c(C(=O)O)c1 + [H] | 108.6
methoxycarbonyl: COC(=O)c1cncc(C(N)=O)c1 | COC(=O)c1[c]ncc(C(N)=O)c1 + [H] | 108.5
cyano: N#Cc1cncc(C(N)=O)c1 | N#Cc1[c]ncc(C(N)=O)c1 + [H] | 109.1
acetyl: CC(=O)c1cncc(C(N)=O)c1 | CC(=O)c1[c]ncc(C(N)=O)c1 + [H] | 106.5
amino: NC(=O)c1cncc(N)c1 | NC(=O)c1cn[c]c(N)c1 + [H] | 106.7
hydroxymethyl: NC(=O)c1cncc(CO)c1 | NC(=O)c1cn[c]c(CO)c1 + [H] | 107.0
fluoro: NC(=O)c1cncc(F)c1 | NC(=O)c1cn[c]c(F)c1 + [H] | 108.6
hydroxy: NC(=O)c1cncc(O)c1 | NC(=O)c1cn[c]c(O)c1 + [H] | 106.9

silyl: O=C([SiH3])C1CO1 | O=[C][SiH3] + [CH]1CO1 | 81.2
carbamoyl: NC(=O)C(=O)C1CO1 | NC(=O)[C]=O + [CH]1CO1 | 91.4
4-pyridyl: O=C(c1ccncc1)C1CO1 | O=[C]c1ccncc1 + [CH]1CO1 | 87.2
4-methoxyphenyl: COc1ccc(C(=O)C2CO2)cc1 | COc1ccc([C]=O)cc1 + [CH]1CO1 | 86.3
fluoro: O=C(F)C1CO1 | O=[C]F + [CH]1CO1 | 98.2
isopropyl: CC(C)C(=O)C1CO1 | CC(C)[C]=O + [CH]1CO1 | 88.6
phenyl: O=C(c1ccccc1)C1CO1 | O=[C]c1ccccc1 + [CH]1CO1 | 86.4
isopropenyl: C=C(C)C(=O)C1CO1 | C=C(C)[C]=O + [CH]1CO1 | 86.0
acetyl: CC(=O)C(=O)C1CO1 | CC(=O)[C]=O + [CH]1CO1 | 86.5
4-cyanophenyl: N#Cc1ccc(C(=O)C2CO2)cc1 | N#Cc1ccc([C]=O)cc1 + [CH]1CO1 | 87.1
4-nitrophenyl: O=C(c1ccc([N+](=O)[O-])cc1)C1CO1 | O=[C]c1ccc([N+](=O)[O-])cc1 + [CH]1CO1 | 87.2
trifluoromethyl: O=C(C1CO1)C(F)(F)F | O=[C]C(F)(F)F + [CH]1CO1 | 89.9
trifluoromethoxy: O=C(OC(F)(F)F)C1CO1 | O=[C]OC(F)(F)F + [CH]1CO1 | 95.8
trimethylsilyl: C[Si](C)(C)C(=O)C1CO1 | C[Si](C)(C)[C]=O + [CH]1CO1 | 80.7
difluoromethyl: O=C(C(F)F)C1CO1 | O=[C]C(F)F + [CH]1CO1 | 89.4
hydroxymethyl: O=C(CO)C1CO1 | O=[C]CO + [CH]1CO1 | 91.0
vinyl: C=CC(=O)C1CO1 | C=C[C]=O + [CH]1CO1 | 88.4
acetamido: CC(=O)NC(=O)C1CO1 | CC(=O)N[C]=O + [CH]1CO1 | 93.5
hydroxy: O=C(O)C1CO1 (carboxyoxirane) | O=[C]O + [CH]1CO1 | 95.4
cyanomethyl: N#CCC(=O)C1CO1 | N#CC[C]=O + [CH]1CO1 | 90.4